**Enthalpies of homolysis (computed, gas phase, 298.15 K, ±2 kJ/mol)**

CC(=O)Nc1ncnc2nc3c(cc12)CC(OC(F)(F)F)CC3:

bond	radicals formed	enthalpy of homolysis (kJ/mol)
C-C	methyl radical, [CH3] + O=[C]Nc1ncnc2nc3c(cc12)CC(OC(F)(F)F)CC3	374.3
C-N	acetyl radical, C[C]=O + [NH]c1ncnc2nc3c(cc12)CC(OC(F)(F)F)CC3	356.6
C-N	CC([NH])=O + FC(F)(F)OC1CCc2nc3ncn[c]c3cc2C1	447.6
C-O	CC(=O)Nc1ncnc2nc3c(cc12)C[CH]CC3 + [O]C(F)(F)F	413.1
C-O	CC(=O)Nc1ncnc2nc3c(cc12)CC([O])CC3 + F[C](F)F	441.4
C-F	CC(=O)Nc1ncnc2nc3c(cc12)CC(O[C](F)F)CC3 + fluorine atom, [F]	535.0
C-H	[CH2]C(=O)Nc1ncnc2nc3c(cc12)CC(OC(F)(F)F)CC3 + hydrogen atom, [H]	410.7
N-H	CC(=O)[N]c1ncnc2nc3c(cc12)CC(OC(F)(F)F)CC3 + hydrogen atom, [H]	420.4
C-H	CC(=O)Nc1n[c]nc2nc3c(cc12)CC(OC(F)(F)F)CC3 + hydrogen atom, [H]	454.8
C-H	CC(=O)Nc1ncnc2nc3c([c]c12)CC(OC(F)(F)F)CC3 + hydrogen atom, [H]	460.8
C-H	CC(=O)Nc1ncnc2nc3c(cc12)[CH]C(OC(F)(F)F)CC3 + hydrogen atom, [H]	362.5
C-H	CC(=O)Nc1ncnc2nc3c(cc12)C[C](OC(F)(F)F)CC3 + hydrogen atom, [H]	414.6
C-H	CC(=O)Nc1ncnc2nc3c(cc12)CC(OC(F)(F)F)[CH]C3 + hydrogen atom, [H]	416.0
C-H	CC(=O)Nc1ncnc2nc3c(cc12)CC(OC(F)(F)F)C[CH]3 + hydrogen atom, [H]	363.6

CC(=O)Nc1ncon1:

bond	radicals formed	enthalpy of homolysis (kJ/mol)
C-C	methyl radical, [CH3] + O=[C]Nc1ncon1	379.6
C-N	acetyl radical, C[C]=O + [NH]c1ncon1	367.7
C-N	CC([NH])=O + [c]1ncon1	493.3
C-H	[CH2]C(=O)Nc1ncon1 + hydrogen atom, [H]	410.8
N-H	CC(=O)[N]c1ncon1 + hydrogen atom, [H]	434.3
C-H	CC(=O)Nc1n[c]on1 + hydrogen atom, [H]	499.2

CC(=O)Nc1ncsc1S(=O)(=O)NC12CCNCC1NCN2:

bond	radicals formed	enthalpy of homolysis (kJ/mol)
C-C	methyl radical, [CH3] + O=[C]Nc1ncsc1S(=O)(=O)NC12CCNCC1NCN2	372.5
C-N	acetyl radical, C[C]=O + [NH]c1ncsc1S(=O)(=O)NC12CCNCC1NCN2	357.0
C-N	CC([NH])=O + O=S(=O)(NC12CCNCC1NCN2)c1[c]ncs1	490.5
C-S	CC(=O)Nc1[c]scn1 + O=[S](=O)NC12CCNCC1NCN2	373.1
N-S	CC(=O)Nc1ncsc1[S](=O)=O + [NH]C12CCNCC1NCN2	321.1
C-N	CC(=O)Nc1ncsc1S([NH])(=O)=O + C1C[C]2NCNC2CN1	371.6
C-H	[CH2]C(=O)Nc1ncsc1S(=O)(=O)NC12CCNCC1NCN2 + hydrogen atom, [H]	411.6
N-H	CC(=O)[N]c1ncsc1S(=O)(=O)NC12CCNCC1NCN2 + hydrogen atom, [H]	400.6
C-H	CC(=O)Nc1n[c]sc1S(=O)(=O)NC12CCNCC1NCN2 + hydrogen atom, [H]	467.5
N-H	CC(=O)Nc1ncsc1S(=O)(=O)[N]C12CCNCC1NCN2 + hydrogen atom, [H]	443.0
C-H	CC(=O)Nc1ncsc1S(=O)(=O)NC12[CH]CNCC1NCN2 + hydrogen atom, [H]	417.8
C-H	CC(=O)Nc1ncsc1S(=O)(=O)NC12C[CH]NCC1NCN2 + hydrogen atom, [H]	387.0
N-H	CC(=O)Nc1ncsc1S(=O)(=O)NC12CC[N]CC1NCN2 + hydrogen atom, [H]	402.8
C-H	CC(=O)Nc1ncsc1S(=O)(=O)NC12CCN[CH]C1NCN2 + hydrogen atom, [H]	381.8
C-H	CC(=O)Nc1ncsc1S(=O)(=O)NC12CCNC[C]1NCN2 + hydrogen atom, [H]	391.9
N-H	CC(=O)Nc1ncsc1S(=O)(=O)NC12CCNCC1[N]CN2 + hydrogen atom, [H]	387.2
C-H	CC(=O)Nc1ncsc1S(=O)(=O)NC12CCNCC1N[CH]N2 + hydrogen atom, [H]	374.8
N-H	CC(=O)Nc1ncsc1S(=O)(=O)NC12CCNCC1NC[N]2 + hydrogen atom, [H]	390.5

CC(=O)Nc1ncsn1:

bond	radicals formed	enthalpy of homolysis (kJ/mol)
C-C	methyl radical, [CH3] + O=[C]Nc1ncsn1	376.2
C-N	acetyl radical, C[C]=O + [NH]c1ncsn1	366.7
C-N	CC([NH])=O + [c]1ncsn1	478.6
C-H	[CH2]C(=O)Nc1ncsn1 + hydrogen atom, [H]	410.5
N-H	CC(=O)[N]c1ncsn1 + hydrogen atom, [H]	431.5
C-H	CC(=O)Nc1n[c]sn1 + hydrogen atom, [H]	474.3

CC(=O)Nc1nn[nH]c1C(F)F:

bond	radicals formed	enthalpy of homolysis (kJ/mol)
C-C	methyl radical, [CH3] + O=[C]Nc1nn[nH]c1C(F)F	382.6
C-N	acetyl radical, C[C]=O + [NH]c1nn[nH]c1C(F)F	356.9
C-N	CC([NH])=O + FC(F)c1[c]nn[nH]1	502.5
C-C	CC(=O)Nc1[c][nH]nn1 + F[CH]F	477.4
C-F	CC(=O)Nc1nn[nH]c1[CH]F + fluorine atom, [F]	450.5
C-H	[CH2]C(=O)Nc1nn[nH]c1C(F)F + hydrogen atom, [H]	411.0
N-H	CC(=O)[N]c1nn[nH]c1C(F)F + hydrogen atom, [H]	418.3
N-H	CC(=O)NC1=C(C(F)F)[N]N=N1 + hydrogen atom, [H]	410.2
C-H	CC(=O)Nc1nn[nH]c1[C](F)F + hydrogen atom, [H]	417.0

CC(=O)Nc1nn[nH]n1:

bond	radicals formed	enthalpy of homolysis (kJ/mol)
C-C	methyl radical, [CH3] + O=[C]Nc1nn[nH]n1	376.1
C-N	acetyl radical, C[C]=O + [NH]c1nn[nH]n1	361.3
C-N	CC([NH])=O + [c]1nn[nH]n1	497.0
C-H	[CH2]C(=O)Nc1nn[nH]n1 + hydrogen atom, [H]	411.3
N-H	CC(=O)[N]c1nn[nH]n1 + hydrogen atom, [H]	430.3
N-H	CC(=O)NC1=N[N]N=N1 + hydrogen atom, [H]	416.4

CC(=O)Nc1nncc(B(O)O)n1:

bond	radicals formed	enthalpy of homolysis (kJ/mol)
C-C	methyl radical, [CH3] + O=[C]Nc1nncc(B(O)O)n1	367.2
C-N	acetyl radical, C[C]=O + [NH]c1nncc(B(O)O)n1	373.1
C-N	CC([NH])=O + OB(O)c1cnn[c]n1	466.3
C-B	CC(=O)Nc1n[c]cnn1 + O[B]O	465.3
B-O	CC(=O)Nc1nncc([B]O)n1 + hydroxyl radical, [OH]	638.9
C-H	[CH2]C(=O)Nc1nncc(B(O)O)n1 + hydrogen atom, [H]	410.4
N-H	CC(=O)[N]c1nncc(B(O)O)n1 + hydrogen atom, [H]	442.4
C-H	CC(=O)Nc1nn[c]c(B(O)O)n1 + hydrogen atom, [H]	465.8
O-H	CC(=O)Nc1nncc(B([O])O)n1 + hydrogen atom, [H]	492.2

CC(=O)Nc1nnco1:

bond	radicals formed	enthalpy of homolysis (kJ/mol)
C-C	methyl radical, [CH3] + O=[C]Nc1nnco1	380.1
C-N	acetyl radical, C[C]=O + [NH]c1nnco1	339.9
C-N	CC([NH])=O + [c]1nnco1	498.8
C-H	[CH2]C(=O)Nc1nnco1 + hydrogen atom, [H]	409.8
N-H	CC(=O)[N]c1nnco1 + hydrogen atom, [H]	415.4
C-H	CC(=O)Nc1nn[c]o1 + hydrogen atom, [H]	507.8